# Isomers (computed, isolated molecules, 298.15 K, machine-learned potential, ±0.3 kcal/mol)

## C12H19N3O2

| isomer | relative enthalpy (kcal/mol) |
| --- | --- |
| c1coc(NC[C@@H]2CCC[C@H]3OCNC[C@@H]23)n1 | 6.9 |
| c1coc(NC[C@@H]2CCC[C@@H]3OCNC[C@H]23)n1 | 3.6 |
| c1coc(NC[C@@H]2CCC[C@H]3OCNC[C@H]23)n1 | 2.9 |
| c1coc(NC[C@@H]2CCC[C@@H]3OCNC[C@@H]23)n1 | 0.0 |

## C8H16FNO3S

| isomer | relative enthalpy (kcal/mol) |
| --- | --- |
| CO[C@@]1(S(C)(=O)=O)CCNC[C@@H](F)C1 | 0.3 |
| CO[C@@]1(S(C)(=O)=O)CCNC[C@H](F)C1 | 0.0 |